Calculated conformers (isolated molecules, atoms numbered as in the SMILES, hydrogens last, machine-learned potential, ±0.1 kcal/mol)

CCCOC(=N)C[N+](=O)[O-]

conformer: shape, ΔE (kcal/mol)
1: C1-C2-C3-O4 -64°; C2-C3-O4-C5 178°; C3-O4-C5-N6 2°; O4-C5-C7-N8 -157°; C5-C7-N8-O9 -68°; hydrogen bond N6-H···O9 2.22 Å, 0.00
2: C1-C2-C3-O4 65°; C2-C3-O4-C5 -180°; C3-O4-C5-N6 3°; O4-C5-C7-N8 -156°; C5-C7-N8-O9 -68°; hydrogen bond N6-H···O9 2.22 Å, 0.00
3: C1-C2-C3-O4 180°; C2-C3-O4-C5 -179°; C3-O4-C5-N6 2°; O4-C5-C7-N8 -156°; C5-C7-N8-O9 113°; hydrogen bond N6-H···O10 2.21 Å, 0.09
4: C1-C2-C3-O4 -59°; C2-C3-O4-C5 -83°; C3-O4-C5-N6 2°; O4-C5-C7-N8 -157°; C5-C7-N8-O9 -69°; hydrogen bond N6-H···O9 2.23 Å, 0.37

CCOC(=N)CC(C)C

1: C1-C2-O3-C4 -180°; C2-O3-C4-N5 -1°; O3-C4-C6-C7 -62°; C4-C6-C7-C8 179°, 0.00
2: C1-C2-O3-C4 -82°; C2-O3-C4-N5 -2°; O3-C4-C6-C7 -62°; C4-C6-C7-C8 -58°, 0.30
3: C1-C2-O3-C4 -178°; C2-O3-C4-N5 -1°; O3-C4-C6-C7 -101°; C4-C6-C7-C8 -177°, 0.68
4: C1-C2-O3-C4 -178°; C2-O3-C4-N5 1°; O3-C4-C6-C7 93°; C4-C6-C7-C8 66°, 1.10

CCOC(=N)CCCl

1: C1-C2-O3-C4 -178°; C2-O3-C4-N5 -3°; O3-C4-C6-C7 -53°; C4-C6-C7-Cl8 -62°, 0.00
2: C1-C2-O3-C4 -81°; C2-O3-C4-N5 -3°; O3-C4-C6-C7 -57°; C4-C6-C7-Cl8 -63°, 0.26
3: C1-C2-O3-C4 -180°; C2-O3-C4-N5 0°; O3-C4-C6-C7 -60°; C4-C6-C7-Cl8 -180°, 0.34
4: C1-C2-O3-C4 -82°; C2-O3-C4-N5 0°; O3-C4-C6-C7 -63°; C4-C6-C7-Cl8 -180°, 0.77
5: C1-C2-O3-C4 180°; C2-O3-C4-N5 0°; O3-C4-C6-C7 180°; C4-C6-C7-Cl8 -179°, 1.27